Bond lengths and angles, calculated (isolated molecules, atoms numbered as in the SMILES, hydrogens last):

CP(C)[C@@H]1C[C@@H](C(=O)O)C[C@H]2N[C@@H]12:

bond	length (Å)
C1-P2	1.838
P2-C3	1.837
P2-C4	1.854
C4-C5	1.528
C5-C6	1.535
C6-C7	1.508
C7=O8	1.206
C7-O9	1.349
C6-C10	1.531
C10-C11	1.510
C11-N12	1.466
N12-C13	1.471
C13-C4	1.522
C13-C11	1.485
C1-H14	1.089
C1-H15	1.092
C1-H16	1.090
C3-H17	1.091
C3-H18	1.089
C3-H19	1.089
C4-H20	1.098
C5-H21	1.093
C5-H22	1.089
C6-H23	1.092
O9-H24	0.966
C10-H25	1.092
C10-H26	1.091
C11-H27	1.083
N12-H28	1.016
C13-H29	1.084

angle	value (degrees)
C1-P2-C3	98.5
C1-P2-C4	99.7
C3-P2-C4	98.4
P2-C4-C5	111.0
P2-C4-C13	109.3
C5-C4-C13	111.4
C4-C5-C6	111.4
C5-C6-C7	109.8
C5-C6-C10	111.2
C7-C6-C10	113.3
C6-C7-O8	126.7
C6-C7-O9	111.4
O8-C7-O9	121.9
C6-C10-C11	115.6

CP(C)[C@@H]1C[C@@H](C(=O)O)C[C@H]2N[C@H]12:

bond	length (Å)
C1-P2	1.836
P2-C3	1.835
P2-C4	1.843
C4-C5	1.573
C5-C6	1.563
C6-C7	1.507
C7=O8	1.205
C7-O9	1.351
C6-C10	1.592
C10-C11	1.497
C11-N12	1.475
N12-C13	1.481
C13-C4	1.514
C13-C11	1.467
C1-H14	1.089
C1-H15	1.091
C1-H16	1.089
C3-H17	1.090
C3-H18	1.091
C3-H19	1.089
C4-H20	1.092
C5-H21	1.089
C5-H22	1.094
C6-H23	1.091
O9-H24	0.965
C10-H25	1.089
C10-H26	1.088
C11-H27	1.086
N12-H28	1.016
C13-H29	1.084

angle	value (degrees)
C1-P2-C3	99.5
C1-P2-C4	99.2
C3-P2-C4	98.8
P2-C4-C5	111.3
P2-C4-C13	113.2
C5-C4-C13	102.4
C4-C5-C6	116.9
C5-C6-C7	110.1
C5-C6-C10	115.8
C7-C6-C10	110.2
C6-C7-O8	126.2
C6-C7-O9	111.7
O8-C7-O9	122.1
C6-C10-C11	101.5

CP(C)[C@@H]1C[C@@H](C(=O)O)O1:

bond	length (Å)
C1-P2	1.835
P2-C3	1.835
P2-C4	1.839
C4-C5	1.539
C5-C6	1.534
C6-C7	1.517
C7=O8	1.198
C7-O9	1.338
C6-O10	1.445
O10-C4	1.470
C1-H11	1.090
C1-H12	1.089
C1-H13	1.089
C3-H14	1.090
C3-H15	1.089
C3-H16	1.089
C4-H17	1.092
C5-H18	1.085
C5-H19	1.086
C6-H20	1.089
O9-H21	0.972

angle	value (degrees)
C1-P2-C3	99.4
C1-P2-C4	99.7
C3-P2-C4	97.8
P2-C4-C5	117.5
P2-C4-O10	115.5
C5-C4-O10	91.1
C4-C5-C6	85.3
C5-C6-C7	114.8
C5-C6-O10	92.3
C7-C6-O10	111.8
C6-C7-O8	122.4
C6-C7-O9	114.2
O8-C7-O9	123.4
C6-O10-C4	91.2

CP(C)[C@@H]1C[C@@H](C(F)F)[C@@H](NN)C[C@@]23C[C@H]2CCCC[C@@]13C(F)F:

bond	length (Å)
C1-P2	1.840
P2-C3	1.834
P2-C4	1.886
C4-C5	1.541
C5-C6	1.530
C6-C7	1.513
C7-F8	1.369
C7-F9	1.367
C6-C10	1.525
C10-N11	1.465
N11-N12	1.429
C10-C13	1.527
C13-C14	1.523
C14-C15	1.524
C15-C16	1.500
C16-C17	1.501
C17-C18	1.539
C18-C19	1.543
C19-C20	1.546
C20-C21	1.566
C21-C22	1.524
C22-F23	1.365
C22-F24	1.366
C21-C4	1.566
C16-C14	1.508
C21-C14	1.542
C1-H25	1.089
C1-H26	1.089
C1-H27	1.090
C3-H28	1.089
C3-H29	1.090
C3-H30	1.090
C4-H31	1.092
C5-H32	1.089
C5-H33	1.089
C6-H34	1.093
C7-H35	1.085
C10-H36	1.100
N11-H37	1.014
N12-H38	1.015
N12-H39	1.010
C13-H40	1.086
C13-H41	1.092
C15-H42	1.079
C15-H43	1.083
C16-H44	1.081
C17-H45	1.089
C17-H46	1.092
C18-H47	1.094
C18-H48	1.092
C19-H49	1.091
C19-H50	1.092
C20-H51	1.090
C20-H52	1.092
C22-H53	1.091

angle	value (degrees)
C1-P2-C3	99.1
C1-P2-C4	104.6
C3-P2-C4	99.0
P2-C4-C5	112.0
P2-C4-C21	112.0
C5-C4-C21	117.0
C4-C5-C6	118.8
C5-C6-C7	114.3
C5-C6-C10	113.1
C7-C6-C10	113.2
C6-C7-F8	113.4
C6-C7-F9	109.3
F8-C7-F9	105.8
C6-C10-N11	110.2

CP(C)[C@@H]1C[C@@H](C(F)F)[C@@H](NN)C[C@]23C[C@@H]2CCCC[C@@]13C(F)F:

bond	length (Å)
C1-P2	1.837
P2-C3	1.841
P2-C4	1.876
C4-C5	1.559
C5-C6	1.542
C6-C7	1.522
C7-F8	1.361
C7-F9	1.370
C6-C10	1.554
C10-N11	1.471
N11-N12	1.431
C10-C13	1.552
C13-C14	1.520
C14-C15	1.539
C15-C16	1.487
C16-C17	1.495
C17-C18	1.546
C18-C19	1.559
C19-C20	1.579
C20-C21	1.553
C21-C22	1.540
C22-F23	1.362
C22-F24	1.364
C21-C4	1.556
C16-C14	1.502
C21-C14	1.547
C1-H25	1.089
C1-H26	1.087
C1-H27	1.090
C3-H28	1.090
C3-H29	1.090
C3-H30	1.091
C4-H31	1.097
C5-H32	1.089
C5-H33	1.090
C6-H34	1.089
C7-H35	1.083
C10-H36	1.098
N11-H37	1.014
N12-H38	1.010
N12-H39	1.016
C13-H40	1.089
C13-H41	1.095
C15-H42	1.082
C15-H43	1.077
C16-H44	1.078
C17-H45	1.091
C17-H46	1.092
C18-H47	1.092
C18-H48	1.086
C19-H49	1.090
C19-H50	1.094
C20-H51	1.089
C20-H52	1.091
C22-H53	1.080

angle	value (degrees)
C1-P2-C3	97.9
C1-P2-C4	104.7
C3-P2-C4	98.2
P2-C4-C5	117.0
P2-C4-C21	116.7
C5-C4-C21	113.7
C4-C5-C6	119.7
C5-C6-C7	109.3
C5-C6-C10	115.6
C7-C6-C10	110.8
C6-C7-F8	109.8
C6-C7-F9	109.1
F8-C7-F9	105.5
C6-C10-N11	111.1

CP(C)[C@@H]1C[C@@H](C(F)F)[C@H](NN)C[C@@]23C[C@@H]2CCCC[C@]13C(F)F:

bond	length (Å)
C1-P2	1.834
P2-C3	1.840
P2-C4	1.875
C4-C5	1.531
C5-C6	1.553
C6-C7	1.514
C7-F8	1.366
C7-F9	1.366
C6-C10	1.532
C10-N11	1.472
N11-N12	1.422
C10-C13	1.546
C13-C14	1.525
C14-C15	1.515
C15-C16	1.501
C16-C17	1.511
C17-C18	1.519
C18-C19	1.520
C19-C20	1.529
C20-C21	1.543
C21-C22	1.536
C22-F23	1.367
C22-F24	1.361
C21-C4	1.565
C16-C14	1.518
C21-C14	1.535
C1-H25	1.089
C1-H26	1.090
C1-H27	1.090
C3-H28	1.090
C3-H29	1.090
C3-H30	1.088
C4-H31	1.089
C5-H32	1.088
C5-H33	1.089
C6-H34	1.091
C7-H35	1.085
C10-H36	1.091
N11-H37	1.010
N12-H38	1.016
N12-H39	1.011
C13-H40	1.091
C13-H41	1.092
C15-H42	1.082
C15-H43	1.079
C16-H44	1.084
C17-H45	1.093
C17-H46	1.091
C18-H47	1.094
C18-H48	1.092
C19-H49	1.091
C19-H50	1.092
C20-H51	1.093
C20-H52	1.092
C22-H53	1.089

angle	value (degrees)
C1-P2-C3	98.9
C1-P2-C4	98.6
C3-P2-C4	104.6
P2-C4-C5	114.8
P2-C4-C21	113.2
C5-C4-C21	113.0
C4-C5-C6	115.8
C5-C6-C7	109.3
C5-C6-C10	114.9
C7-C6-C10	109.1
C6-C7-F8	109.9
C6-C7-F9	110.2
F8-C7-F9	106.4
C6-C10-N11	109.7